Enthalpies of homolysis, computed (isolated molecules, 298.15 K, some bonds left out, ±0.5 kcal/mol)

CSc1ccc(C(C)C)c(Cl)c1:

bond	radicals formed	enthalpy of homolysis (kcal/mol)
C-S	methyl radical, [CH3] + CC(C)c1ccc([S])cc1Cl	67.4
C-S	C[S] + CC(C)c1cc[c]cc1Cl	86.8
C-C	CSc1cc[c]c(Cl)c1 + isopropyl radical, C[CH]C	102.7
C-C	C[CH]c1ccc(SC)cc1Cl + methyl radical, [CH3]	75.2
C-Cl	CSc1c[c]c(C(C)C)cc1 + chlorine atom, [Cl]	96.3
C-H	[CH2]Sc1ccc(C(C)C)c(Cl)c1 + hydrogen atom, [H]	94.1
C-H	CSc1[c]cc(C(C)C)c(Cl)c1 + hydrogen atom, [H]	112.4
C-H	CSc1c[c]c(C(C)C)c(Cl)c1 + hydrogen atom, [H]	111.2
C-H	CSc1ccc([C](C)C)c(Cl)c1 + hydrogen atom, [H]	90.1
C-H	[CH2]C(C)c1ccc(SC)cc1Cl + hydrogen atom, [H]	101.0
C-H	CSc1[c]c(Cl)c(C(C)C)cc1 + hydrogen atom, [H]	113.5

CN(C)C(C)(N)C#N:

bond	radicals formed	enthalpy of homolysis (kcal/mol)
C-N	methyl radical, [CH3] + C[N]C(C)(N)C#N	79.0
C-N	C[N]C + C[C](N)C#N	63.9
C-C	CN(C)[C](N)C#N + methyl radical, [CH3]	71.7
C-N	C[C](C#N)N(C)C + amino radical, [NH2]	70.5
C-C	C[C](N)N(C)C + [C]#N	110.3
C-H	[CH2]N(C)C(C)(N)C#N + hydrogen atom, [H]	93.4
C-H	[CH2]C(N)(C#N)N(C)C + hydrogen atom, [H]	101.9
N-H	CN(C)C(C)([NH])C#N + hydrogen atom, [H]	102.3

CSCC(=O)c1cccc(OC(C)=O)c1:

bond	radicals formed	enthalpy of homolysis (kcal/mol)
C-S	methyl radical, [CH3] + CC(=O)Oc1cccc(C(=O)C[S])c1	75.1
C-S	C[S] + [CH2]C(=O)c1cccc(OC(C)=O)c1	67.6
C-C	[CH2]SC + CC(=O)Oc1cccc([C]=O)c1	77.1
C-C	CSC[C]=O + CC(=O)Oc1c[c]ccc1	98.7
C-O	CSCC(=O)c1c[c]ccc1 + CC([O])=O	100.1
C-O	CSCC(=O)c1cccc([O])c1 + acetyl radical, C[C]=O	77.1
C-C	CSCC(=O)c1cccc(O[C]=O)c1 + methyl radical, [CH3]	93.9
C-H	[CH2]SCC(=O)c1cccc(OC(C)=O)c1 + hydrogen atom, [H]	94.5
C-H	CS[CH]C(=O)c1cccc(OC(C)=O)c1 + hydrogen atom, [H]	84.0
C-H	CSCC(=O)c1[c]ccc(OC(C)=O)c1 + hydrogen atom, [H]	112.5
C-H	CSCC(=O)c1c[c]cc(OC(C)=O)c1 + hydrogen atom, [H]	112.9
C-H	CSCC(=O)c1cc[c]c(OC(C)=O)c1 + hydrogen atom, [H]	114.0
C-H	[CH2]C(=O)Oc1cccc(C(=O)CSC)c1 + hydrogen atom, [H]	98.7
C-H	CSCC(=O)c1[c]c(OC(C)=O)ccc1 + hydrogen atom, [H]	111.9

CSC1CC(S)CO1:

bond	radicals formed	enthalpy of homolysis (kcal/mol)
C-S	methyl radical, [CH3] + [S]C1CC(S)CO1	75.4
C-S	C[S] + SC1C[CH]OC1	70.3
C-S	CSC1C[CH]CO1 + sulfanyl radical, [SH]	72.7
C-H	[CH2]SC1CC(S)CO1 + hydrogen atom, [H]	95.2
C-H	CS[C]1CC(S)CO1 + hydrogen atom, [H]	92.3
C-H	CSC1[CH]C(S)CO1 + hydrogen atom, [H]	96.5
C-H	CSC1C[C](S)CO1 + hydrogen atom, [H]	93.0
S-H	CSC1CC([S])CO1 + hydrogen atom, [H]	87.9
C-H	CSC1CC(S)[CH]O1 + hydrogen atom, [H]	94.1

Nc1cc(O)no1:

bond	radicals formed	enthalpy of homolysis (kcal/mol)
C-N	amino radical, [NH2] + Oc1c[c]on1	113.0
C-O	Nc1c[c]no1 + hydroxyl radical, [OH]	117.0
N-H	[NH]c1cc(O)no1 + hydrogen atom, [H]	87.5
C-H	Nc1[c]c(O)no1 + hydrogen atom, [H]	122.8
O-H	Nc1cc([O])no1 + hydrogen atom, [H]	90.6

CC(=O)COC(=O)NCOC(C)=O:

bond	radicals formed	enthalpy of homolysis (kcal/mol)
C-C	methyl radical, [CH3] + CC(=O)OCNC(=O)OC[C]=O	85.5
C-C	acetyl radical, C[C]=O + [CH2]OC(=O)NCOC(C)=O	81.7
C-O	[CH2]C(C)=O + CC(=O)OCNC([O])=O	82.7
C-O	CC(=O)C[O] + CC(=O)OCN[C]=O	99.4
C-N	CC(=O)CO[C]=O + CC(=O)OC[NH]	105.7
C-N	CC(=O)COC([NH])=O + [CH2]OC(C)=O	99.9
C-O	[CH2]NC(=O)OCC(C)=O + CC([O])=O	86.8
C-O	CC(=O)COC(=O)NC[O] + acetyl radical, C[C]=O	100.8
C-C	CC(=O)COC(=O)NCO[C]=O + methyl radical, [CH3]	95.2
C-H	[CH2]C(=O)COC(=O)NCOC(C)=O + hydrogen atom, [H]	96.4
N-H	CC(=O)COC(=O)[N]COC(C)=O + hydrogen atom, [H]	111.3
C-H	CC(=O)COC(=O)N[CH]OC(C)=O + hydrogen atom, [H]	99.9
C-H	[CH2]C(=O)OCNC(=O)OCC(C)=O + hydrogen atom, [H]	98.5

NCc1cccc2ccc([N+](=O)[O-])cc12:

bond	radicals formed	enthalpy of homolysis (kcal/mol)
C-N	amino radical, [NH2] + [CH2]c1cccc2ccc([N+](=O)[O-])cc12	72.0
C-C	[CH2]N + O=[N+]([O-])c1ccc2ccc[c]c2c1	96.2
N-H	[NH]Cc1cccc2ccc([N+](=O)[O-])cc12 + hydrogen atom, [H]	100.0
C-H	N[CH]c1cccc2ccc([N+](=O)[O-])cc12 + hydrogen atom, [H]	78.5
C-H	NCc1[c]ccc2ccc([N+](=O)[O-])cc12 + hydrogen atom, [H]	112.9
C-H	NCc1c[c]cc2ccc([N+](=O)[O-])cc12 + hydrogen atom, [H]	112.9
C-H	NCc1cc[c]c2ccc([N+](=O)[O-])cc12 + hydrogen atom, [H]	113.5
C-H	NCc1cccc2[c]cc([N+](=O)[O-])cc12 + hydrogen atom, [H]	113.6
C-H	NCc1cccc2c[c]c([N+](=O)[O-])cc12 + hydrogen atom, [H]	115.5
C-H	NCc1cccc2ccc([N+](=O)[O-])[c]c12 + hydrogen atom, [H]	114.4
C-N	NCc1cccc2cc[c]cc12 + O=[N+][O-]	74.3

CC12CCOCCC1C2:

bond	radicals formed	enthalpy of homolysis (kcal/mol)
C-C	methyl radical, [CH3] + C1C[C]2CC2CCO1	95.6
C-H	[CH2]C12CCOCCC1C2 + hydrogen atom, [H]	98.5
C-H	CC12[CH]COCCC1C2 + hydrogen atom, [H]	96.6
C-H	CC12C[CH]OCCC1C2 + hydrogen atom, [H]	96.4
C-H	CC12CCO[CH]CC1C2 + hydrogen atom, [H]	97.2
C-H	CC12CCOC[CH]C1C2 + hydrogen atom, [H]	95.9
C-H	CC12CCOCC[C]1C2 + hydrogen atom, [H]	104.5
C-H	CC12[CH]C1CCOCC2 + hydrogen atom, [H]	108.4